Bonds broken and formed, computed (isolated molecules, 298.15 K, bond dissociation enthalpies in kJ/mol, from a machine-learned potential, ±2 kJ/mol):

C=NCOC(F)(F)F + S (hydrogen sulfide) → FC(F)(F)OCN=CS + [H][H] (hydrogen); broken C-H in C=NCOC(F)(F)F 418.0, S-H in S (hydrogen sulfide) 380.5; formed C-S in FC(F)(F)OCN=CS 332.7, H-H in [H][H] (hydrogen) 435.4; ΔH 798.5 - 768.1 = 30.4 kJ/mol